Electron affinities of radicals (computed, gas phase, 298.15 K, from a machine-learned potential, ±0.03 eV)

radical	anion	electron affinity (eV)
CN(c1ccnnn1)C1OCSC2CC[N]CC21	CN(c1ccnnn1)C1OCSC2CC[N-]CC21	1.496
CN(C1=CN=N[N]1)C1COC(C(C)(C)C)c2n[nH]cc21	CN(c1cnn[n-]1)C1COC(C(C)(C)C)c2n[nH]cc21	2.681
CN(c1cncnc1)C1CC(C[O])c2ncnc(S(N)(=O)=O)c21	CN(c1cncnc1)C1CC(C[O-])c2ncnc(S(N)(=O)=O)c21	2.955
CN(C1=CN=C[N]1)c1nnns1	CN(c1cnc[n-]1)c1nnns1	3.032
CN(c1cnn[nH]1)C1COC(C(C)(C)C)C2=N[N]C=C21	CN(c1cnn[nH]1)C1COC(C(C)(C)C)c2n[n-]cc21	3.774
CN(c1cncnc1)C1CC(CO)c2ncnc(S([NH])(=O)=O)c21	CN(c1cncnc1)C1CC(CO)c2ncnc(S([NH-])(=O)=O)c21	4.113